## Calculated heats of reaction (gas phase, 298.15 K, from a machine-learned potential, ±3 kJ/mol)

reaction: type, ΔH (kJ/mol), Gibbs energy of reaction (kJ/mol)
N#CCNCS + O = NC(=O)CNCS: addition of water to the C≡N bond, -88, -40
N#CCNCS + ClCl = N#CC(Cl)NCS + Cl: chlorination of a saturated carbon, -113, -112
N#CCNCS + ClCl = N#CCNC(S)Cl + Cl: chlorination of a saturated carbon, -125, -123
N#CCNCS + C = CC#N + CNCS: exchange of groups with methane, 1, -4
N#CCNCS + C = C#N + CCNCS: exchange of groups with methane, 27, 25
Cc1ccc(CC(F)CN)cc1 + O[N+](=O)[O-] = Cc1ccc(CC(F)CN)cc1[N+](=O)[O-] + O: nitration of the aromatic ring with nitric acid, -123, -112
Cc1ccc(CC(F)CN)cc1 + C = CC(F)CN + Cc1ccc(C)cc1: exchange of groups with methane, 11, 1
Cc1ccc(CC(F)CN)cc1 + C = CCN + Cc1ccc(CCF)cc1: exchange of groups with methane, 33, 22
Cc1ccc(CC(F)CN)cc1 + ClCl = Cc1ccc(CC(F)CN)c(Cl)c1 + Cl: chlorination of the aromatic ring, -126, -123
Cc1ccc(CC(F)CN)cc1 + ClCl = Cc1ccc(CC(F)CN)cc1Cl + Cl: chlorination of the aromatic ring, -129, -123
Cc1ccc(CC(F)CN)cc1 + ClCl = NCC(F)Cc1ccc(CCl)cc1 + Cl: chlorination of a saturated carbon, -114, -109
Cc1ccc(CC(F)CN)cc1 + O[N+](=O)[O-] = Cc1ccc(CC(F)CN)c([N+](=O)[O-])c1 + O: nitration of the aromatic ring with nitric acid, -119, -112
Cc1ccc(CC(F)CN)cc1 + ClCl = Cc1ccc(CC(F)(Cl)CN)cc1 + Cl: chlorination of a saturated carbon, -138, -134
CC#CC(C)C(=O)O + ClCl = CC(C#CCCl)C(=O)O + Cl: chlorination of a saturated carbon, -100, -96
CC#CC(C)C(=O)O + C = CC#CCC + CC(=O)O: exchange of groups with methane, 3, -8
CC#CC(C)C(=O)O + ClCl = CC#CC(C)(Cl)C(=O)O + Cl: chlorination of a saturated carbon, -107, -103
CC#CC(C)C(=O)O = CC#CCC + O=C=O: loss of carbon dioxide, -35, -79
CC#CC(C)C(=O)O + [H][H] = CC=CC(C)C(=O)O: hydrogenation of the C#C bond to C=C, -168, -128
CC#CC(C)C(=O)O + CN = CC#CC(C)C(=O)NC + O: condensation of the acid with methylamine, -40, -37
CC#CC(C)C(=O)O + CO = CC#CC(C)C(=O)OC + O: esterification with methanol, -21, -16
CC#CC(C)C(=O)O + C = CC#CC + CCC(=O)O: exchange of groups with methane, 0, -5